Reaction enthalpies from bond strengths (calculated, gas phase, 298.15 K, bond dissociation enthalpies in kcal/mol, from a machine-learned potential, ±0.5 kcal/mol)

CCC(=O)CN(C)C + F → CCF + CN(C)CC=O: ΔH 17.7 kcal/mol
  broken: C-C in CCC(=O)CN(C)C 82.2, F-H in F 136.3
  formed: C-F in CCF 113.1, C-H in CN(C)CC=O 87.7

CCC(=O)CS + F → CCF + O=CCS: ΔH 17.7 kcal/mol
  broken: C-C in CCC(=O)CS 84.2, F-H in F 136.3
  formed: C-F in CCF 113.1, C-H in O=CCS 89.7

CCCC(=O)CC + Cl → CCCCl + CCC=O: ΔH 12.4 kcal/mol
  broken: C-C in CCCC(=O)CC 83.8, Cl-H in Cl 103.0
  formed: C-Cl in CCCCl 85.1, C-H in CCC=O 89.3

CCCC(=O)CC#N + Br → CCCC(=O)CBr + C#N: ΔH 11.0 kcal/mol
  broken: C-C in CCCC(=O)CC#N 113.0, Br-H in Br 87.2
  formed: C-Br in CCCC(=O)CBr 62.9, C-H in C#N 126.3

CCCC(=O)CC(N)=O + BrBr → NC(=O)CC(=O)CCBr + CBr: ΔH -5.0 kcal/mol
  broken: C-C in CCCC(=O)CC(N)=O 89.4, Br-Br in BrBr 46.0
  formed: C-Br in NC(=O)CC(=O)CCBr 70.2, C-Br in CBr 70.2

CCCC(=O)CC=O + Cl → CCCl + CC(=O)CC=O: ΔH 5.6 kcal/mol
  broken: C-C in CCCC(=O)CC=O 83.2, Cl-H in Cl 103.0
  formed: C-Cl in CCCl 84.7, C-H in CC(=O)CC=O 95.9

CCCC(=O)CCN + BrBr → CCCBr + NCCC(=O)Br: ΔH -10.8 kcal/mol
  broken: C-C in CCCC(=O)CCN 84.5, Br-Br in BrBr 46.0
  formed: C-Br in CCCBr 71.4, C-Br in NCCC(=O)Br 69.9